Bonds broken and formed (computed, gas phase, 298.15 K, bond dissociation enthalpies in kJ/mol, ±2 kJ/mol):

CN(C)c1c[nH]c(Br)n1 + CCl (chloromethane) -> CBr (bromomethane) + CN(C)c1c[nH]c(Cl)n1: ΔH -6.9 kJ/mol
  broken: Br-C in CN(C)c1c[nH]c(Br)n1 352.1, C-Cl in CCl (chloromethane) 349.7
  formed: Br-C in CBr (bromomethane) 293.5, C-Cl in CN(C)c1c[nH]c(Cl)n1 415.2

CN(C)c1c[nH]c(CN)n1 + Br (hydrogen bromide) -> NCBr + CN(C)c1c[nH]cn1: ΔH 24.1 kJ/mol
  broken: C-C in CN(C)c1c[nH]c(CN)n1 433.0, Br-H in Br (hydrogen bromide) 364.7
  formed: C-Br in NCBr 285.1, C-H in CN(C)c1c[nH]cn1 488.5

CN(C)c1c[nH]c(Cl)n1 + Cl (hydrogen chloride) -> Clc1c[nH]c(Cl)n1 + CNC (dimethylamine): ΔH 48.6 kJ/mol
  broken: C-N in CN(C)c1c[nH]c(Cl)n1 427.9, Cl-H in Cl (hydrogen chloride) 431.1
  formed: C-Cl in Clc1c[nH]c(Cl)n1 417.8, N-H in CNC (dimethylamine) 392.6